## Reaction enthalpies from bond strengths (calculated, isolated molecules, 298.15 K, bond dissociation enthalpies in kcal/mol, from a machine-learned potential, ±0.4 kcal/mol)

C#CCCCl + CCl (chloromethane) → C#CCC(C)Cl + Cl (hydrogen chloride): ΔH -10.9 kcal/mol
  broken: C-H in C#CCCCl 98.6, C-Cl in CCl (chloromethane) 83.6
  formed: C-C in C#CCC(C)Cl 90.1, H-Cl in Cl (hydrogen chloride) 103.0